Enthalpies of homolysis, computed (gas phase, 298.15 K, some bonds left out, ±0.02 eV)

CCC1CCC(=O)N1

| bond | radicals formed | enthalpy of homolysis (eV) |
| --- | --- | --- |
| C-C | [CH2]C (ethyl radical) + O=C1CC[CH]N1 | 3.631 |
| C-C | [CH3] (methyl radical) + [CH2]C1CCC(=O)N1 | 3.905 |
| C-H | CC[C]1CCC(=O)N1 + [H] (hydrogen atom) | 4.000 |
| C-H | CCC1C[CH]C(=O)N1 + [H] (hydrogen atom) | 4.138 |
| C-H | CCC1[CH]CC(=O)N1 + [H] (hydrogen atom) | 4.268 |
| C-H | C[CH]C1CCC(=O)N1 + [H] (hydrogen atom) | 4.299 |
| C-H | [CH2]CC1CCC(=O)N1 + [H] (hydrogen atom) | 4.404 |
| N-H | CCC1CCC(=O)[N]1 + [H] (hydrogen atom) | 4.688 |

COCc1cncs1

| bond | radicals formed | enthalpy of homolysis (eV) |
| --- | --- | --- |
| C-O | C[O] (methoxy radical) + [CH2]c1cncs1 | 3.089 |
| C-H | CO[CH]c1cncs1 + [H] (hydrogen atom) | 3.635 |
| C-O | [CH3] (methyl radical) + [O]Cc1cncs1 | 3.694 |
| C-H | [CH2]OCc1cncs1 + [H] (hydrogen atom) | 4.201 |
| C-C | [CH2]OC + [c]1cncs1 | 4.555 |
| C-H | COCc1cn[c]s1 + [H] (hydrogen atom) | 4.822 |
| C-H | COCc1[c]ncs1 + [H] (hydrogen atom) | 4.962 |

CS(=O)C(=S)CC#N

| bond | radicals formed | enthalpy of homolysis (eV) |
| --- | --- | --- |
| C-S | C[S]=O + N#CC[C]=S | 2.064 |
| C-S | [CH3] (methyl radical) + N#CCC(=S)[S]=O | 2.145 |
| C-C | CS(=O)[C]=S + [CH2]C#N | 3.253 |
| C-H | CS(=O)C(=S)[CH]C#N + [H] (hydrogen atom) | 3.569 |
| C-C | [CH2]C(=S)S(C)=O + [C]#N | 4.189 |
| C-H | [CH2]S(=O)C(=S)CC#N + [H] (hydrogen atom) | 4.407 |

COC(C)(O)[SiH3]

| bond | radicals formed | enthalpy of homolysis (eV) |
| --- | --- | --- |
| C-Si | CO[C](C)O + [SiH3] | 3.249 |
| C-O | C[O] (methoxy radical) + C[C](O)[SiH3] | 3.510 |
| C-C | CO[C](O)[SiH3] + [CH3] (methyl radical) | 3.610 |
| C-O | CO[C](C)[SiH3] + [OH] (hydroxyl radical) | 3.910 |
| Si-H | COC(C)(O)[SiH2] + [H] (hydrogen atom) | 4.018 |
| C-H | [CH2]OC(C)(O)[SiH3] + [H] (hydrogen atom) | 4.162 |
| C-H | [CH2]C(O)([SiH3])OC + [H] (hydrogen atom) | 4.384 |